**Electron affinities of radicals (computed, gas phase, 298.15 K, ±0.5 kcal/mol)**

radical                         anion                            electron affinity (kcal/mol)
[CH2]C(=O)OCN=CN                [CH2-]C(=O)OCN=CN                48.1
CC(=O)OCN=C[NH]                 CC(=O)OCN=C[NH-]                 59.4
COC(O)(C[CH]C(=O)O)SC           COC(O)(C[CH-]C(=O)O)SC           55.0
COC(O)(CCC([O])=O)SC            COC(O)(CCC(=O)[O-])SC            97.1
C[Si](C)(C)C([NH])(C#N)CC(N)=O  C[Si](C)(C)C([NH-])(C#N)CC(N)=O  54.1
C[Si](C)(C)C(N)(C#N)[CH]C(N)=O  C[Si](C)(C)C(N)(C#N)[CH-]C(N)=O  52.3
C[Si](C)(C)C(N)(C#N)CC([NH])=O  C[Si](C)(C)C(N)(C#N)CC([NH-])=O  80.9